Conformers of COc1cc([Si](C)(C)C)c([Si](C)(C)C)c(S(C)(=O)=O)c1Br (calculated, gas phase, atoms numbered as in the SMILES, hydrogens last, ±0.1 kcal/mol)

conformer,shape,relative energy (kcal/mol)
1,C1-O2-C3-C4 2°; C4-C5-Si6-C7 39°; C5-C10-Si11-C12 -23°; C10-C15-S16-C17 116°,0.00
2,C1-O2-C3-C4 -1°; C4-C5-Si6-C7 76°; C5-C10-Si11-C12 25°; C10-C15-S16-C17 117°,0.05
3,C1-O2-C3-C4 2°; C4-C5-Si6-C7 153°; C5-C10-Si11-C12 97°; C10-C15-S16-C17 116°,0.06
4,C1-O2-C3-C4 93°; C4-C5-Si6-C7 153°; C5-C10-Si11-C12 -24°; C10-C15-S16-C17 116°,2.29
5,C1-O2-C3-C4 84°; C4-C5-Si6-C7 77°; C5-C10-Si11-C12 133°; C10-C15-S16-C17 117°,2.35